## Proton affinities, computed (isolated molecules, 298.15 K, from a machine-learned potential, ±3 kJ/mol)

### C=CC(NC(=O)c1ccccc1)C(=O)O

ion formed: atom | proton affinity (kJ/mol)
C=CC(NC(=[OH+])c1ccccc1)C(=O)O: O | 914.0

### C=CC(NC(=O)c1ccccc1)C(C)C

C=CC(NC(=[OH+])c1ccccc1)C(C)C: O | 927.5

### C=CC(NC(=O)c1ccccc1)C1CC1

C=CC(NC(=[OH+])c1ccccc1)C1CC1: O | 930.8

### C=CC(NC(=O)c1ccccc1)OC

C=CC(NC(=[OH+])c1ccccc1)OC: O | 927.2